Molecules in contact (computed, gas phase, best geometry found, against the relaxed molecules far apart, ±0.4 kJ/mol)

pair,binding energy (kJ/mol),closest contact
CS with C,4.5,H···H 2.57 Å
C=C/C=C/F with Cl,12.8,C···H 2.43 Å
CC[C@@H](Cl)CCl with ClC(Cl)Cl,17.1,Cl···H 2.75 Å
C/C=C/Cl with CC(N)=O,20.2,H···O 2.55 Å
NC(=O)[C@@H](O)S with CC#N,31.9,H···N 2.08 Å
CNC(=O)CN with CC(C)=O,39.5,H···O 2.26 Å